## Conformers, computed (gas phase, atoms numbered as in the SMILES, hydrogens last, from a machine-learned potential, ±0.004 eV)

### O=C(Cc1ccccc1)OC(=O)CC1CC1

conformer	shape	ΔE (eV)
1	O1-C2-C3-C4 -125°; C2-C3-C4-C5 -125°; O1-C2-O10-C11 -147°; C2-O10-C11-O12 13°; O10-C11-C13-C14 63°	0.000
2	O1-C2-C3-C4 -131°; C2-C3-C4-C5 64°; O1-C2-O10-C11 -141°; C2-O10-C11-O12 20°; O10-C11-C13-C14 -179°	0.001
3	O1-C2-C3-C4 -98°; C2-C3-C4-C5 -93°; O1-C2-O10-C11 15°; C2-O10-C11-O12 -137°; O10-C11-C13-C14 47°	0.006
4	O1-C2-C3-C4 -105°; C2-C3-C4-C5 -95°; O1-C2-O10-C11 14°; C2-O10-C11-O12 -141°; O10-C11-C13-C14 41°	0.007
5	O1-C2-C3-C4 105°; C2-C3-C4-C5 106°; O1-C2-O10-C11 -12°; C2-O10-C11-O12 127°; O10-C11-C13-C14 -90°	0.023

### O=C(Cc1ccccc1)OC(=O)Cc1ccco1

conformer	shape	ΔE (eV)
1	O1-C2-C3-C4 16°; C2-C3-C4-C5 -75°; O1-C2-O10-C11 -19°; C2-O10-C11-O12 137°; O10-C11-C13-C14 -35°	0.000
2	O1-C2-C3-C4 -5°; C2-C3-C4-C5 -100°; O1-C2-O10-C11 21°; C2-O10-C11-O12 -138°; O10-C11-C13-C14 34°	0.001
3	O1-C2-C3-C4 -114°; C2-C3-C4-C5 86°; O1-C2-O10-C11 -16°; C2-O10-C11-O12 134°; O10-C11-C13-C14 -36°	0.038
4	O1-C2-C3-C4 -93°; C2-C3-C4-C5 -91°; O1-C2-O10-C11 -13°; C2-O10-C11-O12 135°; O10-C11-C13-C14 -36°	0.041
5	O1-C2-C3-C4 2°; C2-C3-C4-C5 -116°; O1-C2-O10-C11 -16°; C2-O10-C11-O12 133°; O10-C11-C13-C14 -48°	0.056

### O=C(Cc1ccco1)OC(=O)CC(F)(F)F

conformer	shape	ΔE (eV)
1	O1-C2-C3-C4 -140°; C2-C3-C4-C5 -109°; O1-C2-O9-C10 -137°; C2-O9-C10-O11 20°; O9-C10-C12-C13 -178°	0.000
2	O1-C2-C3-C4 -128°; C2-C3-C4-C5 100°; O1-C2-O9-C10 -134°; C2-O9-C10-O11 16°; O9-C10-C12-C13 173°	0.054
3	O1-C2-C3-C4 -139°; C2-C3-C4-C5 -120°; O1-C2-O9-C10 -133°; C2-O9-C10-O11 7°; O9-C10-C12-C13 51°	0.063
4	O1-C2-C3-C4 146°; C2-C3-C4-C5 112°; O1-C2-O9-C10 130°; C2-O9-C10-O11 -16°; O9-C10-C12-C13 30°	0.066
5	O1-C2-C3-C4 -142°; C2-C3-C4-C5 -111°; O1-C2-O9-C10 -132°; C2-O9-C10-O11 13°; O9-C10-C12-C13 -91°	0.072

### O=C(Cc1ccco1)OC(=O)C[N+](=O)[O-]

conformer	shape	ΔE (eV)
1	O1-C2-C3-C4 -140°; C2-C3-C4-C5 -108°; O1-C2-O9-C10 -138°; C2-O9-C10-O11 22°; O9-C10-C12-N13 -179°	0.000
2	O1-C2-C3-C4 -141°; C2-C3-C4-C5 -112°; O1-C2-O9-C10 -132°; C2-O9-C10-O11 14°; O9-C10-C12-N13 76°	0.072
3	O1-C2-C3-C4 -124°; C2-C3-C4-C5 -127°; O1-C2-O9-C10 17°; C2-O9-C10-O11 -155°; O9-C10-C12-N13 155°	0.105
4	O1-C2-C3-C4 -134°; C2-C3-C4-C5 -117°; O1-C2-O9-C10 -15°; C2-O9-C10-O11 126°; O9-C10-C12-N13 -44°	0.109

### O=C(Cc1cccs1)OC(=O)CC(F)F

conformer	shape	ΔE (eV)
1	O1-C2-C3-C4 -138°; C2-C3-C4-C5 -104°; O1-C2-O9-C10 -134°; C2-O9-C10-O11 18°; O9-C10-C12-C13 174°	0.000
2	O1-C2-C3-C4 -137°; C2-C3-C4-C5 -112°; O1-C2-O9-C10 -131°; C2-O9-C10-O11 12°; O9-C10-C12-C13 85°	0.021
3	O1-C2-C3-C4 -129°; C2-C3-C4-C5 71°; O1-C2-O9-C10 -136°; C2-O9-C10-O11 14°; O9-C10-C12-C13 -163°	0.045
4	O1-C2-C3-C4 -100°; C2-C3-C4-C5 84°; O1-C2-O9-C10 20°; C2-O9-C10-O11 -143°; O9-C10-C12-C13 148°	0.069

### O=C(Cc1cccs1)OC(=O)C[C@H]1CO1

conformer	shape	ΔE (eV)
1	O1-C2-C3-C4 -136°; C2-C3-C4-C5 -102°; O1-C2-O9-C10 -138°; C2-O9-C10-O11 21°; O9-C10-C12-C13 171°	0.000
2	O1-C2-C3-C4 -129°; C2-C3-C4-C5 60°; O1-C2-O9-C10 -140°; C2-O9-C10-O11 14°; O9-C10-C12-C13 62°	0.043
3	O1-C2-C3-C4 -6°; C2-C3-C4-C5 -93°; O1-C2-O9-C10 22°; C2-O9-C10-O11 -141°; O9-C10-C12-C13 55°	0.055
4	O1-C2-C3-C4 -140°; C2-C3-C4-C5 -112°; O1-C2-O9-C10 -136°; C2-O9-C10-O11 18°; O9-C10-C12-C13 48°	0.062
5	O1-C2-C3-C4 -103°; C2-C3-C4-C5 -110°; O1-C2-O9-C10 12°; C2-O9-C10-O11 -123°; O9-C10-C12-C13 -149°	0.083